Calculated positions (Å) and forces (eV/Å, ±0.009), distorted molecules. Atoms in the order of the SMILES, hydrogens last

## C=CCOC(=O)OC[C@H]1CO1

Energy above the relaxed shape: 0.24 eV

Positions:
C1 0.29 -2.70 2.96
C2 1.35 -2.38 2.24
C3 1.43 -1.54 1.03
O4 0.12 -1.03 0.77
C5 -0.02 -0.36 -0.35
O6 0.90 -0.10 -1.11
O7 -1.27 0.05 -0.47
C8 -1.61 0.85 -1.61
C9 -1.27 2.31 -1.33
C10 -0.03 2.88 -1.81
O11 -1.29 3.14 -2.51
H12 0.34 -3.34 3.82
H13 -0.72 -2.33 2.67
H14 2.35 -2.77 2.55
H15 2.09 -0.70 1.18
H16 1.77 -2.10 0.19
H17 -2.60 0.73 -1.80
H18 -0.99 0.51 -2.48
H19 -1.76 2.71 -0.47
H20 0.67 2.28 -2.35
H21 0.35 3.79 -1.32

Forces:
C1 -1.54 0.67 -0.69
C2 1.52 -0.62 0.56
C3 -0.73 0.66 0.46
O4 -0.44 -0.43 0.25
C5 1.07 0.80 -0.62
O6 -0.49 -0.22 0.06
O7 -0.76 -0.20 0.17
C8 3.80 0.80 -0.15
C9 -0.03 -0.98 -1.22
C10 -0.56 1.09 0.05
O11 0.43 -0.44 0.76
H12 0.18 -0.27 0.38
H13 0.92 -0.31 0.27
H14 -0.74 0.24 -0.19
H15 0.25 0.07 0.01
H16 0.25 -0.36 -0.67
H17 -2.49 -0.47 -0.28
H18 -0.56 0.23 0.56
H19 -0.28 0.47 0.57
H20 0.20 -0.28 -0.12
H21 -0.01 -0.45 -0.15

## CC(=O)O[C@H](C)[N+](=O)[O-]

Energy above the relaxed shape: 7.46 eV

Positions:
C1 -0.94 -2.13 1.59
C2 0.10 -1.55 0.79
O3 0.86 -2.11 -0.23
O4 -0.30 -0.08 0.79
C5 0.62 0.56 -0.52
C6 0.56 2.31 0.06
N7 -0.13 0.66 -1.79
O8 -1.21 -0.06 -1.76
O9 0.35 0.78 -2.95
H10 -0.60 -3.10 1.33
H11 -0.53 -1.78 2.64
H12 -1.95 -1.74 1.25
H13 1.45 0.13 -0.80
H14 1.32 2.26 0.89
H15 -0.32 2.41 0.06
H16 1.00 2.73 -0.85

Forces:
C1 1.09 0.32 2.21
C2 2.07 2.51 -8.72
O3 -4.17 3.63 6.88
O4 4.98 -2.00 -4.28
C5 -6.31 6.74 4.47
C6 14.59 -5.96 -2.19
N7 -3.91 -6.19 -3.19
O8 1.28 2.41 1.20
O9 1.21 1.92 2.56
H10 -1.31 -1.94 0.87
H11 -1.72 -1.08 -1.41
H12 1.50 -0.80 0.76
H13 4.51 -2.53 -0.28
H14 -1.71 0.65 -0.65
H15 -12.17 1.82 1.31
H16 0.07 0.51 0.44